**Bond lengths and angles (calculated, isolated molecules, atoms numbered as in the SMILES, hydrogens last)**

CS(=O)(=O)/C=C\[C@H](C=O)[C@H]1CO1:

bond	length (Å)
C1-S2	1.763
S2=O3	1.436
S2=O4	1.431
S2-C5	1.766
C5=C6	1.334
C6-C7	1.504
C7-C8	1.516
C8=O9	1.206
C7-C10	1.505
C10-C11	1.458
C11-O12	1.436
O12-C10	1.431

angle	value (degrees)
C1-S2-O3	107.8
C1-S2-O4	108.8
C1-S2-C5	103.0
O3-S2-O4	120.0
O3-S2-C5	109.6
O4-S2-C5	106.3
S2-C5-C6	125.7
C5-C6-C7	127.8
C6-C7-C8	109.1
C6-C7-C10	110.2
C8-C7-C10	111.6
C7-C8-O9	123.7
C7-C10-C11	120.4
C7-C10-O12	114.3

CS(=O)(=O)/C=C/[C@H](C=O)CN:

bond	length (Å)
C1-S2	1.766
S2=O3	1.433
S2=O4	1.432
S2-C5	1.756
C5=C6	1.332
C6-C7	1.499
C7-C8	1.522
C8=O9	1.205
C7-C10	1.527
C10-N11	1.457

angle	value (degrees)
C1-S2-O3	107.6
C1-S2-O4	107.9
C1-S2-C5	103.4
O3-S2-O4	120.6
O3-S2-C5	107.3
O4-S2-C5	108.7
S2-C5-C6	120.4
C5-C6-C7	123.7
C6-C7-C8	109.1
C6-C7-C10	112.7
C8-C7-C10	111.3
C7-C8-O9	123.9
C7-C10-N11	110.3

CS(=O)(=O)/C=C\[C@H](C=O)CN:

bond	length (Å)
C1-S2	1.766
S2=O3	1.432
S2=O4	1.436
S2-C5	1.754
C5=C6	1.337
C6-C7	1.500
C7-C8	1.523
C8=O9	1.206
C7-C10	1.526
C10-N11	1.459

angle	value (degrees)
C1-S2-O3	107.8
C1-S2-O4	107.7
C1-S2-C5	103.0
O3-S2-O4	120.0
O3-S2-C5	107.3
O4-S2-C5	109.7
S2-C5-C6	126.5
C5-C6-C7	129.3
C6-C7-C8	108.9
C6-C7-C10	111.6
C8-C7-C10	111.3
C7-C8-O9	123.4
C7-C10-N11	110.8

CS(=O)(=O)/C=C/[C@H](C=O)OC(F)(F)F:

bond	length (Å)
C1-S2	1.764
S2=O3	1.432
S2=O4	1.432
S2-C5	1.759
C5=C6	1.329
C6-C7	1.494
C7-C8	1.530
C8=O9	1.200
C7-O10	1.428
O10-C11	1.346
C11-F12	1.315
C11-F13	1.337
C11-F14	1.334

angle	value (degrees)
C1-S2-O3	108.0
C1-S2-O4	108.2
C1-S2-C5	103.1
O3-S2-O4	120.7
O3-S2-C5	107.3
O4-S2-C5	108.3
S2-C5-C6	119.3
C5-C6-C7	124.1
C6-C7-C8	108.6
C6-C7-O10	109.0
C8-C7-O10	110.4
C7-C8-O9	121.6
C7-O10-C11	114.8
O10-C11-F12	108.3